Binding of pairs of molecules, calculated (isolated molecules, best geometry found, against the relaxed molecules far apart, ±0.1 kcal/mol)

pair	interaction energy (kcal/mol)	closest contact
C=C(F)[C@@H]1CO1 with CC	-2.1	O···H 2.65 Å